**Tautomers (computed, gas phase, 298.15 K, from a machine-learned potential, ±1.7 kJ/mol)**

| tautomer A | tautomer B | ΔH (A to B) (kJ/mol) | ΔG (A to B) (kJ/mol) |
| --- | --- | --- | --- |
| CCN=C(O)CSC | CCNC(=O)CSC | -59.1 | -60.1 |
| CCNC(O)=CSC | CCNC(=O)CSC | -94.5 | -94.8 |
| CCN=C(O)C[N+](=O)[O-] | CCNC(=O)C[N+](=O)[O-] | -58.8 | -59.7 |
| CCNC(O)=C[N+](=O)[O-] | CCNC(=O)C[N+](=O)[O-] | -35.9 | -40.1 |
| CCNC(=O)C=[N+]([O-])O | CCNC(=O)C[N+](=O)[O-] | -27.3 | -29.8 |
| CCNC(O)=C=[N+]([O-])O | CCNC(=O)C[N+](=O)[O-] | -188.3 | -192.0 |
| CN(C)C=C(O)NCF | CN(C)CC(=O)NCF | -86.8 | -86.3 |
| CN(C)CC(O)=NCF | CN(C)CC(=O)NCF | -57.3 | -57.9 |
| CN(C)CC(O)=NCO | CN(C)CC(=O)NCO | -62.3 | -60.7 |
| CN(C)C=C(O)NCO | CN(C)CC(=O)NCO | -96.9 | -95.5 |
| CN(C)C=C(O)NCS | CN(C)CC(=O)NCS | -93.6 | -92.8 |
| CN(C)CC(O)=NCS | CN(C)CC(=O)NCS | -58.4 | -58.8 |
| CN(C)CN=C(O)CF | CN(C)CNC(=O)CF | -53.8 | -55.7 |
| CN(C)CNC(O)=CF | CN(C)CNC(=O)CF | -107.8 | -110.3 |
| CNC(O)=CB(O)O | CNC(=O)CB(O)O | -70.1 | -72.3 |
| CN=C(O)CB(O)O | CNC(=O)CB(O)O | -59.8 | -62.1 |
| CNC(O)=CC#N | CNC(=O)CC#N | -60.7 | -64.1 |
| CN=C(O)C=C(O)OO | CNC(=O)CC(=O)OO | -117.5 | -120.3 |
| CN=C(O)CC(=O)OO | CNC(=O)CC(=O)OO | -67.2 | -68.7 |
| CNC(O)=CC(=O)OO | CNC(=O)CC(=O)OO | -25.8 | -29.5 |
| CNC(=O)C=C(O)OO | CNC(=O)CC(=O)OO | -55.4 | -55.0 |
| CN=C(O)C=C(C)O | CNC(=O)CC(C)=O | -55.7 | -63.0 |
| CN=C(O)CC(C)=O | CNC(=O)CC(C)=O | -55.6 | -57.7 |
| CNC(O)=CC(C)=O | CNC(=O)CC(C)=O | -17.1 | -20.5 |
| C=C(O)CC(O)=NC | CNC(=O)CC(C)=O | -105.6 | -111.5 |
| CNC(O)=CC(C)C | CNC(=O)CC(C)C | -105.7 | -109.3 |
| CN=C(O)CC(C)C | CNC(=O)CC(C)C | -56.3 | -58.9 |
| CN=C(O)CC(F)(F)F | CNC(=O)CC(F)(F)F | -61.3 | -63.1 |
| CNC(O)=CC(F)(F)F | CNC(=O)CC(F)(F)F | -83.0 | -86.7 |